**Bond strengths, calculated (isolated molecules, 298.15 K, some bonds left out, machine-learned potential, ±0.5 kcal/mol)**

**CC(=O)OC(C)B(O)O**

| bond | radicals formed | bond dissociation enthalpy (kcal/mol) |
| --- | --- | --- |
| C-C | CC(=O)O[CH]B(O)O + [CH3] | 82.3 |
| C-O | CC([O])=O + C[CH]B(O)O | 83.6 |
| C-H | C[C](OC(C)=O)B(O)O + [H] | 90.6 |
| C-C | [CH3] + CC(O[C]=O)B(O)O | 94.2 |
| C-O | C[C]=O + CC([O])B(O)O | 96.9 |
| C-H | [CH2]C(=O)OC(C)B(O)O + [H] | 99.2 |
| C-B | C[CH]OC(C)=O + O[B]O | 100.7 |
| C-H | [CH2]C(OC(C)=O)B(O)O + [H] | 102.7 |
| O-H | CC(=O)OC(C)B([O])O + [H] | 116.1 |

**CC(=O)OC(C)Br**

| bond | radicals formed | bond dissociation enthalpy (kcal/mol) |
| --- | --- | --- |
| C-Br | C[CH]OC(C)=O + [Br] | 68.8 |
| C-O | CC([O])=O + C[CH]Br | 87.9 |
| C-C | CC(=O)O[CH]Br + [CH3] | 92.6 |
| C-C | [CH3] + CC(Br)O[C]=O | 95.2 |
| C-O | C[C]=O + CC([O])Br | 97.4 |
| C-H | [CH2]C(=O)OC(C)Br + [H] | 98.5 |
| C-H | C[C](Br)OC(C)=O + [H] | 99.8 |
| C-H | [CH2]C(Br)OC(C)=O + [H] | 100.9 |

**CC(=O)OC(C)C(C)C**

| bond | radicals formed | bond dissociation enthalpy (kcal/mol) |
| --- | --- | --- |
| C-C | C[CH]OC(C)=O + C[CH]C | 87.0 |
| C-C | C[CH]C(C)OC(C)=O + [CH3] | 88.7 |
| C-C | CC(=O)O[CH]C(C)C + [CH3] | 89.5 |
| C-O | CC([O])=O + C[CH]C(C)C | 90.4 |
| C-C | [CH3] + CC(C)C(C)O[C]=O | 93.5 |
| C-H | C[C](C)C(C)OC(C)=O + [H] | 97.6 |
| C-H | [CH2]C(=O)OC(C)C(C)C + [H] | 98.5 |
| C-H | C[C](OC(C)=O)C(C)C + [H] | 99.4 |
| C-O | C[C]=O + CC(C)C(C)[O] | 100.9 |
| C-H | [CH2]C(C)C(C)OC(C)=O + [H] | 101.9 |
| C-H | [CH2]C(OC(C)=O)C(C)C + [H] | 102.5 |

**CC(=O)OC(C)C(F)F**

| bond | radicals formed | bond dissociation enthalpy (kcal/mol) |
| --- | --- | --- |
| C-O | CC([O])=O + C[CH]C(F)F | 88.9 |
| C-C | CC(=O)O[CH]C(F)F + [CH3] | 91.7 |
| C-C | C[CH]OC(C)=O + F[CH]F | 92.5 |
| C-C | [CH3] + CC(O[C]=O)C(F)F | 95.2 |
| C-H | [CH2]C(=O)OC(C)C(F)F + [H] | 98.6 |
| C-H | C[C](OC(C)=O)C(F)F + [H] | 100.5 |
| C-O | C[C]=O + CC([O])C(F)F | 100.9 |
| C-H | CC(=O)OC(C)[C](F)F + [H] | 102.3 |
| C-H | [CH2]C(OC(C)=O)C(F)F + [H] | 104.0 |
| C-F | CC(=O)OC(C)[CH]F + [F] | 120.2 |

**CC(=O)OC(C)C(N)=O**

| bond | radicals formed | bond dissociation enthalpy (kcal/mol) |
| --- | --- | --- |
| C-O | CC([O])=O + C[CH]C(N)=O | 83.4 |
| C-C | CC(=O)O[CH]C(N)=O + [CH3] | 84.8 |
| C-C | C[CH]OC(C)=O + N[C]=O | 85.4 |
| C-H | C[C](OC(C)=O)C(N)=O + [H] | 93.3 |
| C-C | [CH3] + CC(O[C]=O)C(N)=O | 94.3 |
| C-O | C[C]=O + CC([O])C(N)=O | 98.4 |
| C-H | [CH2]C(=O)OC(C)C(N)=O + [H] | 98.5 |
| C-N | CC(=O)OC(C)[C]=O + [NH2] | 100.2 |
| C-H | [CH2]C(OC(C)=O)C(N)=O + [H] | 103.3 |
| N-H | CC(=O)OC(C)C([NH])=O + [H] | 113.1 |

**CC(=O)OC(C)C1CO1**

| bond | radicals formed | bond dissociation enthalpy (kcal/mol) |
| --- | --- | --- |
| C-O | CC([O])=O + C[CH]C1CO1 | 87.0 |
| C-C | CC(=O)O[CH]C1CO1 + [CH3] | 88.4 |
| C-C | [CH3] + CC(O[C]=O)C1CO1 | 94.2 |
| C-C | C[CH]OC(C)=O + [CH]1CO1 | 94.9 |
| C-H | C[C](OC(C)=O)C1CO1 + [H] | 98.1 |
| C-H | [CH2]C(=O)OC(C)C1CO1 + [H] | 99.1 |
| C-O | C[C]=O + CC([O])C1CO1 | 100.9 |
| C-H | [CH2]C(OC(C)=O)C1CO1 + [H] | 103.3 |
| C-H | CC(=O)OC(C)[C]1CO1 + [H] | 103.8 |
| C-H | CC(=O)OC(C)C1[CH]O1 + [H] | 104.6 |

**CC(=O)OC(C)CC#N**

| bond | radicals formed | bond dissociation enthalpy (kcal/mol) |
| --- | --- | --- |
| C-C | C[CH]OC(C)=O + [CH2]C#N | 82.4 |
| C-O | CC([O])=O + C[CH]CC#N | 90.7 |
| C-C | CC(=O)O[CH]CC#N + [CH3] | 92.2 |
| C-H | CC(=O)OC(C)[CH]C#N + [H] | 94.7 |
| C-C | [CH3] + CC(CC#N)O[C]=O | 95.4 |
| C-H | [CH2]C(=O)OC(C)CC#N + [H] | 98.6 |
| C-H | C[C](CC#N)OC(C)=O + [H] | 100.0 |
| C-O | C[C]=O + CC([O])CC#N | 101.2 |
| C-H | [CH2]C(CC#N)OC(C)=O + [H] | 103.8 |
| C-C | [CH2]C(C)OC(C)=O + [C]#N | 121.6 |

**CC(=O)OC(C)CCF**

| bond | radicals formed | bond dissociation enthalpy (kcal/mol) |
| --- | --- | --- |
| C-C | C[CH]OC(C)=O + [CH2]CF | 90.0 |
| C-C | CC(=O)O[CH]CCF + [CH3] | 90.4 |
| C-O | CC([O])=O + C[CH]CCF | 90.5 |
| C-C | [CH2]C(C)OC(C)=O + [CH2]F | 93.1 |
| C-C | [CH3] + CC(CCF)O[C]=O | 93.7 |
| C-H | [CH2]C(=O)OC(C)CCF + [H] | 98.5 |
| C-H | C[C](CCF)OC(C)=O + [H] | 99.7 |
| C-H | CC(=O)OC(C)C[CH]F + [H] | 100.1 |
| C-O | C[C]=O + CC([O])CCF | 100.4 |
| C-H | CC(=O)OC(C)[CH]CF + [H] | 101.7 |
| C-H | [CH2]C(CCF)OC(C)=O + [H] | 103.0 |
| C-F | [CH2]CC(C)OC(C)=O + [F] | 113.2 |